Computed reaction energies (isolated molecules, 298.15 K, ±2 kJ/mol)

reaction: type | reaction enthalpy (kJ/mol) | Gibbs energy of reaction (kJ/mol) | log10 K
- formaldehyde, C=O + CC(=O)B(O)O → O=CC(=O)B(O)O + methane, C: reverse of the exchange of groups with methane | -15.6 | -8.1 | 1.4
- COC(O)C(=O)C(=O)CCO → O=CC(=O)C(=O)CCO + methanol, CO: reverse of the addition of methanol to the carbonyl group | 78.3 | 21.9 | -3.8
- COC(O)C(=O)C(F)(F)F → O=CC(=O)C(F)(F)F + methanol, CO: reverse of the addition of methanol to the carbonyl group | 71.1 | 17.6 | -3.1
- O=CC(=O)C1(Cl)CC1 + hydrogen chloride, Cl → O=CC(=O)C1CC1 + chlorine, ClCl: reverse of the chlorination of a saturated carbon | 94.2 | 91.3 | -16.0